Geometry of CP(C)[C@@H]1C(=O)N[C@H]1CC(=O)O, C7H12NO3P, calculated (gas phase, Å, at the energy minimum)

24
CP(C)[C@@H]1C(=O)N[C@H]1CC(=O)O C7H12NO3P
H 2.753 1.262 -4.282
H -0.972 0.924 2.520
O 2.130 1.951 -2.205
O 2.194 0.548 -3.950
C 0.404 0.336 -0.738
C -1.729 1.054 1.746
O 1.219 -0.678 2.294
H -0.240 1.207 -0.877
H 2.108 1.278 0.386
C 0.911 -0.361 1.174
H -1.179 -1.627 2.744
C 0.941 -0.138 -2.068
H 0.129 -0.395 -2.750
H -2.683 1.291 2.216
H -1.458 1.898 1.111
C -0.210 -0.745 0.191
N 1.421 0.549 0.289
H -2.037 -2.712 1.628
H -0.120 -1.761 -0.193
H -2.955 -1.582 2.620
H 1.549 -1.036 -1.937
P -1.952 -0.460 0.729
C 1.804 0.909 -2.715
C -2.026 -1.715 2.066

Rotational constants (GHz): 1.629, 0.418, 0.389